## Computed electron affinities of radicals (gas phase, 298.15 K, ±0.6 kcal/mol)

{"radical": "CC(C)(C)c1cccc(C=C[CH]C#N)c1", "anion": "CC(C)(C)c1cccc(C=C[CH-]C#N)c1", "electron_affinity_kcal_per_mol": 45.5}
{"radical": "CC(C)(C)c1cccc(C=C[CH]C(N)=O)c1", "anion": "CC(C)(C)c1cccc(C=C[CH-]C(N)=O)c1", "electron_affinity_kcal_per_mol": 41.8}
{"radical": "CC(C)(C)c1cccc(C=CCC([NH])=O)c1", "anion": "CC(C)(C)c1cccc(C=CCC([NH-])=O)c1", "electron_affinity_kcal_per_mol": 74.9}
{"radical": "CC(C)(C)c1cccc(C=CCC[NH])c1", "anion": "CC(C)(C)c1cccc(C=CCC[NH-])c1", "electron_affinity_kcal_per_mol": 28.3}
{"radical": "CC(C)(C)c1cccc(C=CC[O])c1", "anion": "CC(C)(C)c1cccc(C=CC[O-])c1", "electron_affinity_kcal_per_mol": 52.1}
{"radical": "CC(C)(C)c1cccc(C=CC[S])c1", "anion": "CC(C)(C)c1cccc(C=CC[S-])c1", "electron_affinity_kcal_per_mol": 55.9}